**Bonds broken and formed, calculated (isolated molecules, 298.15 K, bond dissociation enthalpies in kJ/mol, from a machine-learned potential, ±2 kJ/mol)**

OCc1cc(F)on1 + hydrogen sulfide, S → OCc1cc(S)on1 + hydrogen fluoride, F: ΔH -38 kJ/mol
  broken: C-F in OCc1cc(F)on1 541, S-H in hydrogen sulfide, S 380
  formed: C-S in OCc1cc(S)on1 389, F-H in hydrogen fluoride, F 570

OCc1cc(S)no1 + chlorine, ClCl → OC(Cl)c1cc(S)no1 + hydrogen chloride, Cl: ΔH -129 kJ/mol
  broken: C-H in OCc1cc(S)no1 349, Cl-Cl in chlorine, ClCl 242
  formed: C-Cl in OC(Cl)c1cc(S)no1 289, H-Cl in hydrogen chloride, Cl 431